Computed proton affinities of NCc1nc(-c2ccccc2)c[nH]1 (isolated molecules, 298.15 K, from a machine-learned potential, ±0.6 kcal/mol):

ion formed: atom, proton affinity (kcal/mol)
NCc1[nH]cc(-c2ccccc2)[nH+]1: N, 235.3
[NH3+]Cc1nc(-c2ccccc2)c[nH]1: N, 222.3